**Tautomers, calculated (gas phase, 298.15 K, from a machine-learned potential, ±0.018 eV)**

tautomer A: tautomer B; ΔH (A to B) (eV); ΔG (A to B) (eV)
CP(C)C=C(O)C=CO: CP(C)C=C(O)CC=O; -0.179; -0.208
CP(C)CC(=O)CC=O: CP(C)C=C(O)CC=O; 0.271; 0.279
CP(C)CC(=O)C=CO: CP(C)C=C(O)CC=O; 0.492; 0.424
CP(C)CC(O)=CC=O: CP(C)C=C(O)CC=O; 0.461; 0.389